## Bond lengths and angles (calculated, isolated molecules, atoms numbered as in the SMILES, hydrogens last)

### Cc1c[nH]c([N+](=O)[O-])n1

bond	length (Å)
C1-C2	1.487
C2:C3	1.376
C3:N4	1.369
N4:C5	1.348
C5-N6	1.441
N6=O7	1.213
N6-O8	1.232
C5:N9	1.302
N9:C2	1.375

angle	value (degrees)
C1-C2-C3	128.7
C1-C2-N9	121.4
C3-C2-N9	109.9
C2-C3-N4	106.0
C3-N4-C5	105.7
N4-C5-N6	119.5
N4-C5-N9	114.0
N6-C5-N9	126.4
C5-N6-O7	118.4
C5-N6-O8	115.4
O7-N6-O8	126.1
C5-N9-C2	104.3

### CN(C)CC(=O)N(C)CB(O)O

bond	length (Å)
C1-N2	1.456
N2-C3	1.453
N2-C4	1.456
C4-C5	1.520
C5=O6	1.238
C5-N7	1.341
N7-C8	1.451
N7-C9	1.472
C9-B10	1.592
B10-O11	1.363
B10-O12	1.352

angle	value (degrees)
C1-N2-C3	110.2
C1-N2-C4	110.9
C3-N2-C4	109.5
N2-C4-C5	112.3
C4-C5-O6	119.5
C4-C5-N7	118.8
O6-C5-N7	121.7
C5-N7-C8	124.5
C5-N7-C9	118.6
C8-N7-C9	116.8
N7-C9-B10	113.1
C9-B10-O11	118.2
C9-B10-O12	121.6
O11-B10-O12	120.2

### COC(=O)[C@H]1CO[C@H](C(C)=O)C1

bond	length (Å)
C1-O2	1.433
O2-C3	1.343
C3=O4	1.204
C3-C5	1.511
C5-C6	1.527
C6-O7	1.419
O7-C8	1.431
C8-C9	1.525
C9-C10	1.503
C9=O11	1.211
C8-C12	1.536
C12-C5	1.525

angle	value (degrees)
C1-O2-C3	114.4
O2-C3-O4	123.5
O2-C3-C5	110.9
O4-C3-C5	125.6
C3-C5-C6	110.0
C3-C5-C12	111.6
C6-C5-C12	101.2
C5-C6-O7	104.1
C6-O7-C8	107.6
O7-C8-C9	111.3
O7-C8-C12	107.4
C9-C8-C12	113.2
C8-C9-C10	116.9
C8-C9-O11	120.3